Bonds broken and formed (calculated, isolated molecules, 298.15 K, bond dissociation enthalpies in kJ/mol, from a machine-learned potential, ±2 kJ/mol)

CN(C)N1CCC(F)CC1 + [H][H] → FC1CCNCC1 + CNC: ΔH -114.5 kJ/mol
  broken: N-N in CN(C)N1CCC(F)CC1 241.4, H-H in [H][H] 435.4
  formed: N-H in FC1CCNCC1 398.7, N-H in CNC 392.6